**Geometry of O=C(NC1CCC1)[C@@H]1NC[C@@H]2CC[C@H]2S1, C11H18N2OS, calculated (isolated molecules, Å, at the energy minimum)**

Rotational constants (GHz): 1.524, 0.238, 0.218

33
C11H18N2OS
O 2.1054 1.3441 -0.6440
C 1.1254 0.8647 -0.1026
N 0.8784 0.9038 1.2253
C 1.7414 1.5661 2.1604
C 2.0443 0.8719 3.5018
C 2.0439 2.2727 4.1550
C 1.2109 2.7782 2.9556
C 0.0348 0.1840 -0.9249
N -0.8758 -0.6131 -0.1281
C -2.1323 -0.9648 -0.8288
C -1.8487 -1.1763 -2.3027
C -2.4584 -2.2181 -3.2667
C -1.0479 -2.3101 -3.9155
C -0.4977 -1.8397 -2.5545
S 0.9049 -0.7403 -2.2828
H -0.0010 0.5115 1.5235
H 2.6550 1.8198 1.6278
H 1.1812 0.2921 3.8323
H 2.9388 0.2575 3.5676
H 3.0409 2.7089 4.1565
H 1.6110 2.3665 5.1466
H 1.4060 3.7713 2.5590
H 0.1434 2.6663 3.1484
H -0.5433 0.9866 -1.3870
H -0.3984 -1.4624 0.1496
H -2.5209 -1.8723 -0.3656
H -2.8600 -0.1693 -0.6629
H -1.8412 -0.2165 -2.8255
H -2.7097 -3.1427 -2.7468
H -3.2923 -1.9112 -3.8924
H -0.7100 -3.2706 -4.2948
H -0.9192 -1.5412 -4.6752
H -0.4089 -2.7172 -1.9085